Calculated electron affinities of radicals (isolated molecules, 298.15 K, ±0.6 kcal/mol):

{"radical": "CC(C)C1CCC(=O)C(C[NH])C1", "anion": "CC(C)C1CCC(=O)C(C[NH-])C1", "electron_affinity_kcal_per_mol": 21.9}
{"radical": "CC(C)C1CCC(=O)[C](N(C)C)C1", "anion": "CC(C)C1CCC(=O)[C-](N(C)C)C1", "electron_affinity_kcal_per_mol": 30.1}
{"radical": "CC(C)[C]1CC(C(C)C)CCC1=O", "anion": "CC(C)[C-]1CC(C(C)C)CCC1=O", "electron_affinity_kcal_per_mol": 36.9}
{"radical": "CC(C)C1CCC(=O)[C](F)C1", "anion": "CC(C)C1CCC(=O)[C-](F)C1", "electron_affinity_kcal_per_mol": 37.5}
{"radical": "CC(C)C1CCC(=O)[C](C(C)(C)C)C1", "anion": "CC(C)C1CCC(=O)[C-](C(C)(C)C)C1", "electron_affinity_kcal_per_mol": 38.4}
{"radical": "CC(C)C1C[CH]C(=O)C(C(C)C)C1", "anion": "CC(C)C1C[CH-]C(=O)C(C(C)C)C1", "electron_affinity_kcal_per_mol": 39.3}
{"radical": "CC(C)C1C[CH]C(=O)C(C(C)(C)C)C1", "anion": "CC(C)C1C[CH-]C(=O)C(C(C)(C)C)C1", "electron_affinity_kcal_per_mol": 40.5}
{"radical": "CC(C)C1CCC(=O)[C](CN)C1", "anion": "CC(C)C1CCC(=O)[C-](CN)C1", "electron_affinity_kcal_per_mol": 40.7}
{"radical": "CC(C)C1C[CH]C(=O)C(CN)C1", "anion": "CC(C)C1C[CH-]C(=O)C(CN)C1", "electron_affinity_kcal_per_mol": 41.3}
{"radical": "CC(C)C1C[CH]C(=O)C(N(C)C)C1", "anion": "CC(C)C1C[CH-]C(=O)C(N(C)C)C1", "electron_affinity_kcal_per_mol": 41.4}
{"radical": "CC(C)C1CCC(=O)[C](Cc2ccccc2)C1", "anion": "CC(C)C1CCC(=O)[C-](Cc2ccccc2)C1", "electron_affinity_kcal_per_mol": 42.0}
{"radical": "CC(C)C1C[CH]C(=O)C(Cc2ccccc2)C1", "anion": "CC(C)C1C[CH-]C(=O)C(Cc2ccccc2)C1", "electron_affinity_kcal_per_mol": 42.8}
{"radical": "CC(C)C1C[CH]C(=O)C(F)C1", "anion": "CC(C)C1C[CH-]C(=O)C(F)C1", "electron_affinity_kcal_per_mol": 44.8}
{"radical": "CC(C)C1C[CH]C(=O)C(C=O)C1", "anion": "CC(C)C1C[CH-]C(=O)C(C=O)C1", "electron_affinity_kcal_per_mol": 47.1}
{"radical": "CC(C)[C]1CC(S(C)(=O)=O)CCC1=O", "anion": "CC(C)[C-]1CC(S(C)(=O)=O)CCC1=O", "electron_affinity_kcal_per_mol": 47.5}
{"radical": "CC(C)C1C[CH]C(=O)C(C#N)C1", "anion": "CC(C)C1C[CH-]C(=O)C(C#N)C1", "electron_affinity_kcal_per_mol": 48.5}
{"radical": "CC(C)C1CC(S(C)(=O)=O)C[CH]C1=O", "anion": "CC(C)C1CC(S(C)(=O)=O)C[CH-]C1=O", "electron_affinity_kcal_per_mol": 50.5}
{"radical": "CC(C)C1C[C](S(C)(=O)=O)CCC1=O", "anion": "CC(C)C1C[C-](S(C)(=O)=O)CCC1=O", "electron_affinity_kcal_per_mol": 51.6}
{"radical": "CC(C)C1C[CH]C(=O)C(C(N)=O)C1", "anion": "CC(C)C1C[CH-]C(=O)C(C(N)=O)C1", "electron_affinity_kcal_per_mol": 52.3}
{"radical": "CC(C)C1C[CH]C(=O)C([N+](=O)[O-])C1", "anion": "CC(C)C1C[CH-]C(=O)C([N+](=O)[O-])C1", "electron_affinity_kcal_per_mol": 52.6}
{"radical": "[CH2]S(=O)(=O)C1CCC(=O)C(C(C)C)C1", "anion": "[CH2-]S(=O)(=O)C1CCC(=O)C(C(C)C)C1", "electron_affinity_kcal_per_mol": 58.1}
{"radical": "CC(C)C1CCC(=O)[C](C(N)=O)C1", "anion": "CC(C)C1CCC(=O)[C-](C(N)=O)C1", "electron_affinity_kcal_per_mol": 60.1}
{"radical": "CC(C)C1CCC(=O)[C](C#N)C1", "anion": "CC(C)C1CCC(=O)[C-](C#N)C1", "electron_affinity_kcal_per_mol": 60.3}
{"radical": "CC(C)C1CCC(=O)[C](C=O)C1", "anion": "CC(C)C1CCC(=O)[C-](C=O)C1", "electron_affinity_kcal_per_mol": 61.8}
{"radical": "CC(C)C1CCC(=O)[C](C(=O)O)C1", "anion": "CC(C)C1CCC(=O)[C-](C(=O)O)C1", "electron_affinity_kcal_per_mol": 69.8}
{"radical": "CC(C)C1CCC(=O)C(C([NH])=O)C1", "anion": "CC(C)C1CCC(=O)C(C([NH-])=O)C1", "electron_affinity_kcal_per_mol": 75.4}
{"radical": "CC(C)C1CCC(=O)C(C([O])=O)C1", "anion": "CC(C)C1CCC(=O)C(C(=O)[O-])C1", "electron_affinity_kcal_per_mol": 89.6}